**Bond dissociation enthalpies, computed (gas phase, 298.15 K, ±0.02 eV)**

**NC=CC[N+](=O)[O-]**

bond	radicals formed	bond dissociation enthalpy (eV)
C-N	[CH2]C=CN + O=[N+][O-]	2.035
C-H	NC=C[CH][N+](=O)[O-] + [H]	3.460
N-H	[NH]C=CC[N+](=O)[O-] + [H]	3.948
C-C	[CH]=CN + [CH2][N+](=O)[O-]	4.577
C-N	[NH2] + [CH]=CC[N+](=O)[O-]	4.618
C-H	N[C]=CC[N+](=O)[O-] + [H]	4.652
C-H	NC=[C]C[N+](=O)[O-] + [H]	4.954

**NCC=CC(F)(F)F**

bond	radicals formed	bond dissociation enthalpy (eV)
C-N	[NH2] + [CH2]C=CC(F)(F)F	3.123
C-H	N[CH]C=CC(F)(F)F + [H]	3.384
C-C	[CH2]N + [CH]=CC(F)(F)F	4.178
N-H	[NH]CC=CC(F)(F)F + [H]	4.348
C-H	NC[C]=CC(F)(F)F + [H]	4.759
C-C	[CH]=CCN + F[C](F)F	4.793
C-H	NCC=[C]C(F)(F)F + [H]	4.936
C-F	NCC=C[C](F)F + [F]	5.072

**NCC=CC(N)=O**

bond	radicals formed	bond dissociation enthalpy (eV)
C-N	[NH2] + [CH2]C=CC(N)=O	3.017
C-H	N[CH]C=CC(N)=O + [H]	3.232
C-C	[CH2]N + [CH]=CC(N)=O	4.098
C-N	NCC=C[C]=O + [NH2]	4.245
N-H	[NH]CC=CC(N)=O + [H]	4.334
C-C	[CH]=CCN + N[C]=O	4.345
C-H	NC[C]=CC(N)=O + [H]	4.677
C-H	NCC=[C]C(N)=O + [H]	4.773
N-H	[NH]C(=O)C=CCN + [H]	4.828

**NCC=CCC(F)(F)F**

bond	radicals formed	bond dissociation enthalpy (eV)
C-N	[NH2] + [CH2]C=CCC(F)(F)F	3.089
C-H	N[CH]C=CCC(F)(F)F + [H]	3.346
C-C	[CH2]C=CCN + F[C](F)F	3.759
C-H	NCC=C[CH]C(F)(F)F + [H]	3.863
C-C	[CH2]N + [CH]=CCC(F)(F)F	4.096
N-H	[NH]CC=CCC(F)(F)F + [H]	4.350
C-C	[CH]=CCN + [CH2]C(F)(F)F	4.520
C-H	NC[C]=CCC(F)(F)F + [H]	4.707
C-H	NCC=[C]CC(F)(F)F + [H]	4.773
C-F	NCC=CC[C](F)F + [F]	5.551